Reaction energies, computed (gas phase, 298.15 K, from a machine-learned potential, ±2 kJ/mol):

| reaction | type | reaction enthalpy (kJ/mol) |
| --- | --- | --- |
| COCC(F)CO + C = CO + COCC(C)F | exchange of groups with methane | 23 |
| COCC(F)CO + ClCl = OCC(F)COCCl + Cl | chlorination of a saturated carbon | -132 |
| COCC(F)CO + ClCl = COCC(F)(Cl)CO + Cl | chlorination of a saturated carbon | -130 |
| COCC(F)CO + C = CCOC + OCCF | exchange of groups with methane | 23 |
| COCC([SiH3])CO + ClCl = COCC([SiH3])C(O)Cl + Cl | chlorination of a saturated carbon | -148 |
| COCC([SiH3])CO = COCC([SiH3])C=O + [H][H] | loss of hydrogen from the alcohol | 70 |
| COCC([SiH3])CO + C = CCOC + OCC[SiH3] | exchange of groups with methane | 17 |
| COCC([SiH3])CO = C=C([SiH3])COC + O | loss of water | 38 |
| COCCC(CN)CO = C=C(CN)CCOC + O | loss of water | 39 |
| COCCC(CN)CO + C = CCN + COCCCCO | exchange of groups with methane | 18 |
| COCCC(CN)CO + ClCl = COCC(Cl)C(CN)CO + Cl | chlorination of a saturated carbon | -122 |
| COCCC(CN)CO + C = CCO + COCCCCN | exchange of groups with methane | 27 |
| CP(C)CC(CN)CO + ClCl = CP(C)CC(CN)C(O)Cl + Cl | chlorination of a saturated carbon | -147 |
| CP(C)CC(CN)CO + C = CCO + CP(C)CCCN | exchange of groups with methane | 31 |
| CP(C)CC(CN)CO = CP(C)CC(C=O)CN + [H][H] | loss of hydrogen from the alcohol | 80 |
| CP(C)CC(CN)CO + C = CCN + CP(C)CCCO | exchange of groups with methane | 27 |
| CS(=O)(=O)C(CO)CO = CS(=O)(=O)C(C=O)CO + [H][H] | loss of hydrogen from the alcohol | 85 |
| CS(=O)(=O)C(CO)CO + ClCl = CS(=O)(=O)C(CO)C(O)Cl + Cl | chlorination of a saturated carbon | -138 |
| CS(=O)(=O)C(CO)CO + ClCl = O=S(=O)(CCl)C(CO)CO + Cl | chlorination of a saturated carbon | -85 |
| CS(=O)(=O)C(CO)CO = C=C(CO)S(C)(=O)=O + O | loss of water | 48 |
| CSC(C)CO + C = CO + CSC(C)C | exchange of groups with methane | 30 |
| CSC(C)CO + OO = CC(CO)S(C)=O + O | oxidation of the sulfur atom with hydrogen peroxide | -224 |
| CSC(C)CO = C=C(C)SC + O | loss of water | 35 |
| CSC(C)CO = CSC(C)C=O + [H][H] | loss of hydrogen from the alcohol | 73 |